**Computed conformers (isolated molecules, atoms numbered as in the SMILES, hydrogens last, ±0.1 kcal/mol)**

CC(=O)N[C@@H]1C=CCC[C@@H]1S:

| conformer | shape | relative energy (kcal/mol) |
| --- | --- | --- |
| 1 | C1-C2-N4-C5 177°; C2-N4-C5-C6 -85°; C9-C10-S11-H24 -67° | 0.00 |
| 2 | C1-C2-N4-C5 -177°; C2-N4-C5-C6 -139°; C9-C10-S11-H24 -161° | 0.52 |
| 3 | C1-C2-N4-C5 -172°; C2-N4-C5-C6 -160°; C9-C10-S11-H24 154° | 0.84 |
| 4 | C1-C2-N4-C5 171°; C2-N4-C5-C6 -114°; C9-C10-S11-H24 -74° | 2.08 |

CC(=O)N[C@@H]1C=CCC[C@H]1S:

| conformer | shape | relative energy (kcal/mol) |
| --- | --- | --- |
| 1 | C1-C2-N4-C5 -179°; C2-N4-C5-C6 -159°; C9-C10-S11-H24 -169° | 0.00 |
| 2 | C1-C2-N4-C5 -172°; C2-N4-C5-C6 -134°; C9-C10-S11-H24 87° | 0.33 |
| 3 | C1-C2-N4-C5 -177°; C2-N4-C5-C6 -76°; C9-C10-S11-H24 -58° | 1.34 |
| 4 | C1-C2-N4-C5 172°; C2-N4-C5-C6 63°; C9-C10-S11-H24 51° | 1.38 |
| 5 | C1-C2-N4-C5 171°; C2-N4-C5-C6 65°; C9-C10-S11-H24 -65° | 2.26 |

CC(=O)N[C@@H]1C=CCC[C@H]1S(C)(=O)=O:

| conformer | shape | relative energy (kcal/mol) |
| --- | --- | --- |
| 1 | C1-C2-N4-C5 -166°; C2-N4-C5-C6 -136°; C9-C10-S11-C12 70° | 0.00 |
| 2 | C1-C2-N4-C5 177°; C2-N4-C5-C6 -157°; C9-C10-S11-C12 -156° | 0.26 |
| 3 | C1-C2-N4-C5 169°; C2-N4-C5-C6 67°; C9-C10-S11-C12 -69° | 2.06 |
| 4 | C1-C2-N4-C5 -170°; C2-N4-C5-C6 -73°; C9-C10-S11-C12 -55°; hydrogen bond N4-H···O13 2.09 Å | 2.75 |

CC(=O)N[C@@H]1C=CCC[C@H]1c1ccc(C)cc1:

| conformer | shape | relative energy (kcal/mol) |
| --- | --- | --- |
| 1 | C1-C2-N4-C5 -174°; C2-N4-C5-C6 -122°; C9-C10-C11-C12 73° | 0.00 |
| 2 | C1-C2-N4-C5 -177°; C2-N4-C5-C6 -80°; C9-C10-C11-C12 68° | 0.37 |
| 3 | C1-C2-N4-C5 170°; C2-N4-C5-C6 66°; C9-C10-C11-C12 53° | 1.13 |
| 4 | C1-C2-N4-C5 12°; C2-N4-C5-C6 -141°; C9-C10-C11-C12 38° | 1.15 |
| 5 | C1-C2-N4-C5 16°; C2-N4-C5-C6 -143°; C9-C10-C11-C12 36° | 1.16 |